Reaction energies (calculated, gas phase, 298.15 K, from a machine-learned potential, ±3 kJ/mol)

reaction: type | heat of reaction (kJ/mol) | Gibbs energy of reaction (kJ/mol)
- CN(C)c1cccc(C=CC[N+](=O)[O-])c1 + ClCl -> CN(C)c1cccc(C=CC(Cl)[N+](=O)[O-])c1 + Cl: chlorination of a saturated carbon | -105 | -102
- CN(C)c1cccc(C=CC[N+](=O)[O-])c1 + O[N+](=O)[O-] -> CN(C)c1ccc([N+](=O)[O-])c(C=CC[N+](=O)[O-])c1 + O: nitration of the aromatic ring with nitric acid | -124 | -118
- CN(C)c1cccc(C=CC[N+](=O)[O-])c1 + 3 [H][H] -> CN(C)c1cccc(C=CCN)c1 + 2 O: reduction of the nitro group with hydrogen | -431 | -419
- CN(C)c1cccc(C=CC[N+](=O)[O-])c1 + C -> CC=Cc1cccc(N(C)C)c1 + C[N+](=O)[O-]: exchange of groups with methane | 15 | 2
- CC(C)(C)c1cc(CN)[nH]n1 + C -> CN + Cc1cc(C(C)(C)C)n[nH]1: exchange of groups with methane | 22 | 11
- CC(C)(C)c1cc(CN)[nH]n1 + ClCl -> CC(C)(C)c1cc(C(N)Cl)[nH]n1 + Cl: chlorination of a saturated carbon | -141 | -137
- CC(C)(C)c1cc(CN)[nH]n1 + ClCl -> CC(C)(CCl)c1cc(CN)[nH]n1 + Cl: chlorination of a saturated carbon | -123 | -120
- CC(C)(C)c1cc(CN)[nH]n1 + O[N+](=O)[O-] -> CC(C)(C)c1n[nH]c(CN)c1[N+](=O)[O-] + O: nitration of the aromatic ring with nitric acid | -122 | -113
- CC1CC2CCCCC12 + ClCl -> CC1CC2CCC(Cl)CC12 + Cl: chlorination of a saturated carbon | -136 | -134
- CC1CC2CCCCC12 + [H][H] -> CC(C)C1CCCCC1: opening of the four-membered ring with hydrogen | -139 | -108
- CC1CC2CCCCC12 + ClCl -> CC1CC2CCCC(Cl)C12 + Cl: chlorination of a saturated carbon | -137 | -135
- CC1CC2CCCCC12 + [H][H] -> CCC1CCCCC1C: opening of the four-membered ring with hydrogen | -141 | -109